Vibrations, calculated (isolated molecules, harmonic):

**C#CC/C(COC(F)(F)F)=N\O, C6H6F3NO2**

Harmonic vibrations (cm^-1): 19, 26, 44, 96, 124, 163, 202, 275, 309, 343, 353, 401, 440, 457, 489, 576, 622, 625, 632, 650, 666, 705, 829, 888, 954, 974, 992, 1044, 1088, 1194, 1230, 1263, 1268, 1303, 1320, 1330, 1399, 1451, 1467, 1509, 1716, 2183, 3052, 3075, 3126, 3147, 3463, 3841
Zero-point energy: 76.2 kcal/mol
Entropy at 298.15 K (vibrations below 60 cm^-1 counted as 60): 458.5 J/(mol K)
Rotational constants (GHz): 1.378, 0.567, 0.450

**CN(C)/C=C/P, C4H10NP**

Harmonic vibrations (cm^-1): 112, 134, 172, 191, 230, 245, 319, 349, 438, 509, 772, 788, 854, 880, 931, 970, 1085, 1104, 1120, 1128, 1174, 1229, 1314, 1362, 1388, 1448, 1471, 1493, 1498, 1515, 1528, 1660, 2368, 2407, 2980, 2987, 3087, 3089, 3132, 3136, 3157, 3180
Zero-point energy: 84.3 kcal/mol
Entropy at 298.15 K (vibrations below 60 cm^-1 counted as 60): 366.3 J/(mol K)
Rotational constants (GHz): 7.544, 1.204, 1.072

**O=[N+]([O-])c1cccc2cc(Br)[nH]c12, C8H5BrN2O2**

Harmonic vibrations (cm^-1): 64, 102, 119, 142, 262, 263, 290, 294, 380, 432, 473, 526, 527, 577, 639, 648, 648, 743, 749, 790, 813, 825, 882, 934, 948, 987, 1005, 1081, 1117, 1176, 1201, 1224, 1310, 1337, 1359, 1385, 1431, 1477, 1517, 1553, 1584, 1622, 1682, 3194, 3211, 3233, 3273, 3663
Zero-point energy: 76.8 kcal/mol
Entropy at 298.15 K (vibrations below 60 cm^-1 counted as 60): 427.4 J/(mol K)
Rotational constants (GHz): 1.174, 0.337, 0.262

**C=C(C)CC(=O)C(=O)Cc1ccco1, C11H12O3**

Harmonic vibrations (cm^-1): 36, 48, 60, 68, 79, 88, 123, 194, 201, 248, 297, 354, 388, 407, 422, 506, 514, 557, 610, 647, 682, 693, 746, 755, 798, 828, 863, 881, 900, 917, 929, 946, 966, 992, 1016, 1032, 1073, 1074, 1107, 1148, 1177, 1197, 1243, 1270, 1289, 1305, 1313, 1333, 1417, 1427, 1451, 1452, 1474, 1486, 1499, 1544, 1637, 1700, 1759, 1771, 3030, 3076, 3082, 3091, 3130, 3143, 3144, 3148, 3235, 3258, 3268, 3292
Zero-point energy: 129.9 kcal/mol
Entropy at 298.15 K (vibrations below 60 cm^-1 counted as 60): 496.4 J/(mol K)
Rotational constants (GHz): 0.903, 0.671, 0.549

**CN(Cc1ccc(N)cc1)C(=O)CC1CCC1, C14H20N2O**

Harmonic vibrations (cm^-1): 17, 30, 46, 64, 70, 82, 122, 140, 167, 179, 214, 274, 276, 305, 341, 357, 384, 417, 424, 443, 486, 497, 567, 594, 617, 643, 651, 717, 725, 772, 778, 795, 813, 832, 844, 863, 898, 917, 939, 940, 960, 970, 984, 990, 1014, 1035, 1063, 1092, 1096, 1126, 1143, 1155, 1168, 1199, 1200, 1209, 1233, 1242, 1257, 1260, 1270, 1274, 1294, 1299, 1306, 1326, 1350, 1360, 1382, 1392, 1447, 1470, 1476, 1483, 1486, 1490, 1498, 1502, 1518, 1543, 1558, 1633, 1657, 1674, 1700, 3022, 3046, 3049, 3054, 3057, 3064, 3068, 3079, 3110, 3114, 3119, 3133, 3137, 3161, 3167, 3178, 3179, 3188, 3564, 3666
Zero-point energy: 201.8 kcal/mol
Entropy at 298.15 K (vibrations below 60 cm^-1 counted as 60): 552.0 J/(mol K)
Rotational constants (GHz): 0.688, 0.285, 0.235

**CN[C@H]1C[C@@H](O)SCN1, C5H12N2OS**

Harmonic vibrations (cm^-1): 74, 123, 150, 216, 228, 292, 299, 337, 373, 398, 436, 476, 528, 557, 684, 704, 824, 850, 867, 948, 999, 1048, 1054, 1093, 1109, 1138, 1158, 1178, 1195, 1231, 1264, 1290, 1303, 1316, 1325, 1377, 1397, 1428, 1462, 1473, 1478, 1487, 1499, 1509, 1527, 2912, 2972, 2999, 3046, 3061, 3092, 3107, 3134, 3134, 3506, 3524, 3821
Zero-point energy: 114.4 kcal/mol
Entropy at 298.15 K (vibrations below 60 cm^-1 counted as 60): 398.6 J/(mol K)
Rotational constants (GHz): 2.212, 0.983, 0.717